Distorted molecules, calculated positions (Å) and forces (meV/Å, ±9). Atoms in the order of the SMILES, hydrogens last

CC/C=C/C=C/C=C\C(C)(C)C

Energy above the relaxed shape: 235 meV

| atom | x (Å) | y (Å) | z (Å) | Fx (meV/Å) | Fy (meV/Å) | Fz (meV/Å) |
| --- | --- | --- | --- | --- | --- | --- |
| C1 | -4.455 | 2.844 | -2.417 | -6 | 17 | -12 |
| C2 | -4.224 | 2.176 | -1.064 | 4 | -46 | 1 |
| C3 | -2.808 | 2.314 | -0.607 | 9 | -42 | 5 |
| C4 | -1.971 | 1.289 | -0.382 | -30 | 48 | -2 |
| C5 | -0.598 | 1.454 | 0.044 | 1 | 30 | -14 |
| C6 | 0.251 | 0.431 | 0.266 | 40 | -8 | 17 |
| C7 | 1.622 | 0.637 | 0.690 | -14 | -19 | -5 |
| C8 | 2.567 | -0.286 | 0.943 | 18 | -8 | 74 |
| C9 | 2.477 | -1.798 | 0.859 | -634 | 172 | -457 |
| C10 | 3.838 | -2.376 | 1.252 | -135 | -89 | -300 |
| C11 | 1.427 | -2.345 | 1.831 | 29 | 42 | 83 |
| C12 | 2.084 | -2.223 | -0.598 | 5169 | -2112 | 1543 |
| H13 | -5.498 | 2.768 | -2.721 | 9 | 3 | 4 |
| H14 | -3.839 | 2.379 | -3.186 | -1 | 3 | 3 |
| H15 | -4.192 | 3.902 | -2.375 | -8 | -13 | -6 |
| H16 | -4.889 | 2.630 | -0.325 | -6 | 8 | 7 |
| H17 | -4.487 | 1.117 | -1.118 | 12 | 25 | -1 |
| H18 | -2.438 | 3.326 | -0.471 | 7 | 6 | 4 |
| H19 | -2.327 | 0.273 | -0.519 | -4 | -7 | -3 |
| H20 | -0.245 | 2.472 | 0.184 | -6 | -18 | 3 |
| H21 | -0.112 | -0.578 | 0.121 | -12 | 7 | 0 |
| H22 | 1.907 | 1.676 | 0.815 | 1 | 20 | -1 |
| H23 | 3.534 | 0.099 | 1.251 | 0 | 8 | 0 |
| H24 | 4.102 | -2.087 | 2.270 | -52 | 19 | -24 |
| H25 | 3.819 | -3.466 | 1.202 | 15 | 8 | 0 |
| H26 | 4.620 | -2.018 | 0.583 | 23 | -3 | -11 |
| H27 | 0.427 | -1.986 | 1.597 | 2 | -1 | 7 |
| H28 | 1.659 | -2.043 | 2.853 | -14 | -14 | 16 |
| H29 | 1.415 | -3.436 | 1.791 | -4 | -8 | -2 |
| H30 | 1.193 | -1.889 | -0.910 | -3141 | 1202 | -1064 |
| H31 | 2.151 | -3.343 | -0.620 | -411 | 844 | -128 |
| H32 | 2.916 | -1.884 | -1.264 | -862 | -72 | 262 |

CC[C@H]1CC[C@H](OC(C)=O)C1=O

Energy above the relaxed shape: 542 meV

| atom | x (Å) | y (Å) | z (Å) | Fx (meV/Å) | Fy (meV/Å) | Fz (meV/Å) |
| --- | --- | --- | --- | --- | --- | --- |
| C1 | 0.931 | 3.393 | -1.176 | 800 | -1446 | 553 |
| C2 | 0.156 | 2.587 | -0.133 | -292 | 415 | 785 |
| C3 | 0.240 | 1.069 | -0.329 | 476 | 977 | 950 |
| C4 | 1.661 | 0.459 | -0.112 | -1580 | -86 | -1507 |
| C5 | 1.365 | -1.008 | 0.145 | -1366 | -41 | -501 |
| C6 | 0.159 | -0.926 | 1.080 | -438 | -1300 | 551 |
| O7 | -0.665 | -2.136 | 1.191 | 472 | 762 | -596 |
| C8 | -1.416 | -2.423 | 0.082 | 258 | 830 | 1007 |
| C9 | -2.260 | -3.642 | 0.419 | -2240 | 2783 | -3083 |
| O10 | -1.378 | -1.734 | -0.914 | -269 | -907 | 467 |
| C11 | -0.637 | 0.291 | 0.661 | 3059 | -411 | -2005 |
| O12 | -1.707 | 0.575 | 1.027 | -3128 | 836 | 1237 |
| H13 | 0.554 | 3.170 | -2.161 | 85 | -227 | -453 |
| H14 | 0.796 | 4.431 | -1.030 | -12 | 1141 | 290 |
| H15 | 2.018 | 3.147 | -1.103 | -806 | 286 | -305 |
| H16 | -0.894 | 2.918 | -0.129 | 158 | -340 | -200 |
| H17 | 0.492 | 2.858 | 0.893 | 96 | -247 | -548 |
| H18 | -0.142 | 0.867 | -1.319 | -6 | -456 | -383 |
| H19 | 2.132 | 0.936 | 0.707 | 517 | 453 | 956 |
| H20 | 2.252 | 0.605 | -0.999 | 431 | 29 | -213 |
| H21 | 2.150 | -1.530 | 0.615 | 1042 | -666 | 381 |
| H22 | 1.068 | -1.522 | -0.799 | 274 | 412 | 737 |
| H23 | 0.465 | -0.736 | 2.120 | 98 | -165 | -273 |
| H24 | -2.891 | -3.794 | -0.523 | 737 | -175 | 1508 |
| H25 | -2.893 | -3.429 | 1.274 | 128 | -80 | 40 |
| H26 | -1.609 | -4.408 | 0.569 | 1510 | -2376 | 604 |

OC(O)(Cl)CC1CC1

Energy above the relaxed shape: 7419 meV

| atom | x (Å) | y (Å) | z (Å) | Fx (meV/Å) | Fy (meV/Å) | Fz (meV/Å) |
| --- | --- | --- | --- | --- | --- | --- |
| O1 | 0.724 | -1.746 | -1.090 | 547 | 4296 | 6980 |
| C2 | -0.565 | -1.171 | -0.717 | 1234 | -11793 | -9153 |
| O3 | -1.161 | -1.489 | -2.343 | -77 | 735 | 2249 |
| Cl4 | -1.307 | -2.344 | 0.238 | -1185 | -650 | 1563 |
| C5 | -0.884 | 0.069 | -0.618 | 979 | 14451 | 3383 |
| C6 | -0.088 | 0.533 | 0.779 | -7037 | -6829 | 757 |
| C7 | 1.240 | 0.836 | 1.042 | 4317 | -23 | -9158 |
| C8 | 0.227 | 1.787 | 1.173 | 288 | 10544 | 358 |
| H9 | 1.086 | -1.390 | -0.007 | 31 | -1965 | -4452 |
| H10 | -0.863 | -2.393 | -2.495 | 55 | 17 | 188 |
| H11 | -0.379 | 0.929 | -1.246 | -627 | -2561 | -3 |
| H12 | -1.905 | 0.542 | -0.503 | 818 | -1793 | -30 |
| H13 | -0.598 | 0.063 | 1.616 | -16 | -782 | -187 |
| H14 | 1.903 | 0.618 | 1.681 | 3713 | -2318 | 5607 |
| H15 | 1.970 | 0.813 | 0.015 | -2133 | 636 | 2295 |
| H16 | 0.208 | 2.515 | 0.257 | 16 | -616 | 2182 |
| H17 | 0.213 | 2.303 | 2.249 | -923 | -1348 | -2576 |